## Reaction energies (computed, gas phase, 298.15 K, ±4 kJ/mol)

reaction: type, ΔH (kJ/mol), Gibbs energy of reaction (kJ/mol)
CPB(O)O + Cc1ccc(C#N)cc1 → N#Cc1ccc(CPB(O)O)cc1 + C: reverse of the exchange of groups with methane, -7, 8
NC(=O)c1ccc(CPB(O)O)cc1 → N#Cc1ccc(CPB(O)O)cc1 + O: reverse of the addition of water to the C≡N bond, 80, 32
N#Cc1ccc(CPB(O)O)cc1Cl + Cl → N#Cc1ccc(CPB(O)O)cc1 + ClCl: reverse of the chlorination of the aromatic ring, 123, 120
N#Cc1ccc(C(Cl)PB(O)O)cc1 + Cl → N#Cc1ccc(CPB(O)O)cc1 + ClCl: reverse of the chlorination of a saturated carbon, 118, 113
N#Cc1ccc(CPB(O)O)cc1[N+](=O)[O-] + O → N#Cc1ccc(CPB(O)O)cc1 + O[N+](=O)[O-]: reverse of the nitration of the aromatic ring with nitric acid, 109, 101
C#N + Cc1ccc(CPB(O)O)cc1 → N#Cc1ccc(CPB(O)O)cc1 + C: reverse of the exchange of groups with methane, -37, -33
N#Cc1ccc(CPB(O)O)c(Cl)c1 + Cl → N#Cc1ccc(CPB(O)O)cc1 + ClCl: reverse of the chlorination of the aromatic ring, 122, 117
N#Cc1ccc(CPB(O)O)c([N+](=O)[O-])c1 + O → N#Cc1ccc(CPB(O)O)cc1 + O[N+](=O)[O-]: reverse of the nitration of the aromatic ring with nitric acid, 112, 103
N#Cc1ccc(CPC(=O)O)cc1Cl + Cl → N#Cc1ccc(CPC(=O)O)cc1 + ClCl: reverse of the chlorination of the aromatic ring, 114, 111
CPC(=O)O + Cc1ccc(C#N)cc1 → N#Cc1ccc(CPC(=O)O)cc1 + C: reverse of the exchange of groups with methane, -12, 4
CNC(=O)PCc1ccc(C#N)cc1 + O → N#Cc1ccc(CPC(=O)O)cc1 + CN: reverse of the condensation of the acid with methylamine, 35, 33
N#Cc1ccc(CPC(=O)O)c([N+](=O)[O-])c1 + O → N#Cc1ccc(CPC(=O)O)cc1 + O[N+](=O)[O-]: reverse of the nitration of the aromatic ring with nitric acid, 108, 101
N#Cc1ccc(CPC(=O)O)c(Cl)c1 + Cl → N#Cc1ccc(CPC(=O)O)cc1 + ClCl: reverse of the chlorination of the aromatic ring, 123, 119
C#N + Cc1ccc(CPC(=O)O)cc1 → N#Cc1ccc(CPC(=O)O)cc1 + C: reverse of the exchange of groups with methane, -39, -34
N#Cc1ccc(CPC(=O)O)cc1[N+](=O)[O-] + O → N#Cc1ccc(CPC(=O)O)cc1 + O[N+](=O)[O-]: reverse of the nitration of the aromatic ring with nitric acid, 97, 90
N#Cc1ccc(C(Cl)PC(=O)O)cc1 + Cl → N#Cc1ccc(CPC(=O)O)cc1 + ClCl: reverse of the chlorination of a saturated carbon, 104, 102
N#Cc1ccc(C(Cl)PCc2ccccc2)cc1 + Cl → N#Cc1ccc(CPCc2ccccc2)cc1 + ClCl: reverse of the chlorination of a saturated carbon, 117, 115
N#Cc1ccc(CPCc2ccccc2)cc1Cl + Cl → N#Cc1ccc(CPCc2ccccc2)cc1 + ClCl: reverse of the chlorination of the aromatic ring, 115, 111
CPCc1ccc(C#N)cc1 + Cc1ccccc1 → N#Cc1ccc(CPCc2ccccc2)cc1 + C: reverse of the exchange of groups with methane, -14, 3
NC(=O)c1ccc(CPCc2ccccc2)cc1 → N#Cc1ccc(CPCc2ccccc2)cc1 + O: reverse of the addition of water to the C≡N bond, 72, 24
N#Cc1ccc(CPC(Cl)c2ccccc2)cc1 + Cl → N#Cc1ccc(CPCc2ccccc2)cc1 + ClCl: reverse of the chlorination of a saturated carbon, 115, 112
N#Cc1ccc(CPCc2ccc(Cl)cc2)cc1 + Cl → N#Cc1ccc(CPCc2ccccc2)cc1 + ClCl: reverse of the chlorination of the aromatic ring, 122, 119
CPCc1ccccc1 + Cc1ccc(C#N)cc1 → N#Cc1ccc(CPCc2ccccc2)cc1 + C: reverse of the exchange of groups with methane, -14, 3
N#Cc1ccc(CPCc2ccc([N+](=O)[O-])cc2)cc1 + O → N#Cc1ccc(CPCc2ccccc2)cc1 + O[N+](=O)[O-]: reverse of the nitration of the aromatic ring with nitric acid, 127, 120